# Conformers, computed (gas phase, atoms numbered as in the SMILES, hydrogens last, from a machine-learned potential, ±0.4 kJ/mol)

## C=C[C@@H](CC#N)O/C=C/c1cccs1

conformer  shape                                                                                        ΔE (kJ/mol)
1          C1-C2-C3-C4 100°; C2-C3-C4-C5 -65°; C2-C3-O7-C8 74°; C3-O7-C8-C9 0°; C8-C9-C10-C11 177°      0.0
2          C1-C2-C3-C4 108°; C2-C3-C4-C5 -176°; C2-C3-O7-C8 77°; C3-O7-C8-C9 -2°; C8-C9-C10-C11 -179°   2.3
3          C1-C2-C3-C4 108°; C2-C3-C4-C5 -72°; C2-C3-O7-C8 159°; C3-O7-C8-C9 0°; C8-C9-C10-C11 177°     2.8
4          C1-C2-C3-C4 -123°; C2-C3-C4-C5 -64°; C2-C3-O7-C8 160°; C3-O7-C8-C9 157°; C8-C9-C10-C11 178°  3.4
5          C1-C2-C3-C4 101°; C2-C3-C4-C5 -65°; C2-C3-O7-C8 74°; C3-O7-C8-C9 -1°; C8-C9-C10-C11 3°       4.5

## C=C[C@@H](CC#N)O/C=C\c1cccs1

conformer  shape                                                                                       ΔE (kJ/mol)
1          C1-C2-C3-C4 113°; C2-C3-C4-C5 -65°; C2-C3-O7-C8 65°; C3-O7-C8-C9 166°; C8-C9-C10-C11 180°   0.0
2          C1-C2-C3-C4 117°; C2-C3-C4-C5 57°; C2-C3-O7-C8 67°; C3-O7-C8-C9 -178°; C8-C9-C10-C11 -180°  1.8
3          C1-C2-C3-C4 115°; C2-C3-C4-C5 -66°; C2-C3-O7-C8 68°; C3-O7-C8-C9 -179°; C8-C9-C10-C11 0°    4.2
4          C1-C2-C3-C4 -124°; C2-C3-C4-C5 -64°; C2-C3-O7-C8 160°; C3-O7-C8-C9 159°; C8-C9-C10-C11 4°   4.9
5          C1-C2-C3-C4 119°; C2-C3-C4-C5 -180°; C2-C3-O7-C8 67°; C3-O7-C8-C9 172°; C8-C9-C10-C11 -9°   5.5

## CC(C)[C@@](N)(C#N)CC#N

conformer  shape                                                   ΔE (kJ/mol)
1          C1-C2-C4-N5 176°; C2-C4-N5-H18 -178°; C2-C4-C8-C9 173°  0.0
2          C1-C2-C4-N5 -61°; C2-C4-N5-H18 59°; C2-C4-C8-C9 53°     1.3
3          C1-C2-C4-N5 -60°; C2-C4-N5-H18 64°; C2-C4-C8-C9 -179°   2.8
4          C1-C2-C4-N5 58°; C2-C4-N5-H18 58°; C2-C4-C8-C9 176°     3.0
5          C1-C2-C4-N5 177°; C2-C4-N5-H18 -60°; C2-C4-C8-C9 170°   7.8

## O/N=C/OC[C@@H]1CC[C@@H]2SCCC[C@@H]12

conformer  shape                                                                                                               ΔE (kJ/mol)
1          H15-O1-N2-C3 -180°; N2-C3-O4-C5 0°; C3-O4-C5-C6 180°; O4-C5-C6-C7 62°; C8 on C9 equatorial; C6 on C14 equatorial    0.0
2          H15-O1-N2-C3 -180°; N2-C3-O4-C5 0°; C3-O4-C5-C6 179°; O4-C5-C6-C7 -63°; C8 on C9 equatorial; C6 on C14 equatorial   0.1
3          H15-O1-N2-C3 179°; N2-C3-O4-C5 0°; C3-O4-C5-C6 -80°; O4-C5-C6-C7 -60°; C8 on C9 equatorial; C6 on C14 equatorial    2.3
4          H15-O1-N2-C3 -180°; N2-C3-O4-C5 -1°; C3-O4-C5-C6 80°; O4-C5-C6-C7 -177°; C8 on C9 equatorial; C6 on C14 equatorial  2.6
5          H15-O1-N2-C3 -180°; N2-C3-O4-C5 0°; C3-O4-C5-C6 102°; O4-C5-C6-C7 58°; C8 on C9 equatorial; C6 on C14 equatorial    3.6

## O/N=C/OC[C@@H]1CC[C@H]2SCCC[C@@H]12

conformer  shape                                                                                                           ΔE (kJ/mol)
1          H15-O1-N2-C3 -179°; N2-C3-O4-C5 0°; C3-O4-C5-C6 -180°; O4-C5-C6-C7 -176°; C8 on C9 axial; C6 on C14 equatorial  0.0
2          H15-O1-N2-C3 180°; N2-C3-O4-C5 1°; C3-O4-C5-C6 179°; O4-C5-C6-C7 63°; C8 on C9 axial; C6 on C14 equatorial      1.2
3          H15-O1-N2-C3 180°; N2-C3-O4-C5 0°; C3-O4-C5-C6 178°; O4-C5-C6-C7 -63°; C8 on C9 axial; C6 on C14 equatorial     1.9
4          H15-O1-N2-C3 179°; N2-C3-O4-C5 0°; C3-O4-C5-C6 179°; O4-C5-C6-C7 61°                                            9.5

## O/N=C/OC[C@@H]1CC[C@H]2SCCC[C@H]12

conformer  shape                                                                                                               ΔE (kJ/mol)
1          H15-O1-N2-C3 180°; N2-C3-O4-C5 0°; C3-O4-C5-C6 179°; O4-C5-C6-C7 59°; C8 on C9 equatorial; C6 on C14 equatorial     0.0
2          H15-O1-N2-C3 -180°; N2-C3-O4-C5 -1°; C3-O4-C5-C6 180°; O4-C5-C6-C7 -63°; C8 on C9 equatorial; C6 on C14 equatorial  1.9
3          H15-O1-N2-C3 -179°; N2-C3-O4-C5 0°; C3-O4-C5-C6 -80°; O4-C5-C6-C7 -58°; C8 on C9 equatorial; C6 on C14 equatorial   5.1